**Enthalpies of homolysis of O=C(O)CC=C(C(F)F)C1CC1, calculated (gas phase, 298.15 K, ±0.5 kcal/mol)**

| bond | radicals formed | enthalpy of homolysis (kcal/mol) |
| --- | --- | --- |
| C-C | O=[C]O + [CH2]C=C(C(F)F)C1CC1 | 76.4 |
| C-H | O=C(O)[CH]C=C(C(F)F)C1CC1 + [H] | 80.8 |
| C-H | O=C(O)CC=C([C](F)F)C1CC1 + [H] | 92.3 |
| C-H | O=C(O)CC=C([C]1CC1)C(F)F + [H] | 94.7 |
| C-C | [CH2]C(=O)O + [CH]=C(C(F)F)C1CC1 | 97.1 |
| C-C | O=C(O)CC=[C]C1CC1 + F[CH]F | 100.4 |
| C-F | O=C(O)CC=C([CH]F)C1CC1 + [F] | 105.9 |
| C-H | O=C(O)CC=C(C(F)F)C1[CH]C1 + [H] | 108.8 |
| C-O | O=[C]CC=C(C(F)F)C1CC1 + [OH] | 109.5 |
| C-H | O=C(O)C[C]=C(C(F)F)C1CC1 + [H] | 109.6 |
| O-H | [O]C(=O)CC=C(C(F)F)C1CC1 + [H] | 110.5 |
| C-C | O=C(O)CC=[C]C(F)F + [CH]1CC1 | 111.3 |